# Calculated deprotonation enthalpies (isolated molecules, 298.15 K, ±0.5 kcal/mol)

## Nc1ccc(Br)nc1

| ion formed | atom | deprotonation enthalpy (kcal/mol) |
| --- | --- | --- |
| [NH-]c1ccc(Br)nc1 | N | 354.3 |

## NCc1ccnc(O)n1

| ion formed | atom | deprotonation enthalpy (kcal/mol) |
| --- | --- | --- |
| NCc1ccnc([O-])n1 | O | 340.4 |
| [NH-]Cc1ccnc(O)n1 | N | 381.6 |